## Electron affinities of radicals, calculated (gas phase, 298.15 K, machine-learned potential, ±3 kJ/mol)

radical: anion, electron affinity (kJ/mol)
CCc1cccc(C(=O)O[CH]C(=O)O)c1: CCc1cccc(C(=O)O[CH-]C(=O)O)c1, 193
COC(=O)C1=CN=C[N]1: COC(=O)c1cnc[n-]1, 313
CCc1cccc(C(=O)OCC([O])=O)c1: CCc1cccc(C(=O)OCC(=O)[O-])c1, 370